# Conformers, calculated (isolated molecules, atoms numbered as in the SMILES, hydrogens last, ±0.4 kJ/mol)

## CC(C)/C=N/OC(=O)CS

conformer	shape	relative energy (kJ/mol)
1	C1-C2-C4-N5 120°; C4-N5-O6-C7 180°; N5-O6-C7-O8 -178°; O6-C7-C9-S10 78°; C7-C9-S10-H21 -75°	0.00
2	C1-C2-C4-N5 -119°; C4-N5-O6-C7 -174°; N5-O6-C7-O8 -178°; O6-C7-C9-S10 77°; C7-C9-S10-H21 68°	0.15
3	C1-C2-C4-N5 122°; C4-N5-O6-C7 179°; N5-O6-C7-O8 -179°; O6-C7-C9-S10 78°; C7-C9-S10-H21 -74°	0.22
4	C1-C2-C4-N5 119°; C4-N5-O6-C7 -176°; N5-O6-C7-O8 4°; O6-C7-C9-S10 -148°; C7-C9-S10-H21 -40°	1.29
5	C1-C2-C4-N5 119°; C4-N5-O6-C7 179°; N5-O6-C7-O8 -177°; O6-C7-C9-S10 170°; C7-C9-S10-H21 28°	2.03

## CC(C)/C=N\OC(=O)CS

conformer	shape	relative energy (kJ/mol)
1	C1-C2-C4-N5 -123°; C4-N5-O6-C7 -180°; N5-O6-C7-O8 -178°; O6-C7-C9-S10 78°; C7-C9-S10-H21 -75°	0.00
2	C1-C2-C4-N5 117°; C4-N5-O6-C7 179°; N5-O6-C7-O8 177°; O6-C7-C9-S10 -171°; C7-C9-S10-H21 -27°	2.25
3	C1-C2-C4-N5 84°; C4-N5-O6-C7 -178°; N5-O6-C7-O8 3°; O6-C7-C9-S10 -150°; C7-C9-S10-H21 -39°	3.26
4	C1-C2-C4-N5 128°; C4-N5-O6-C7 174°; N5-O6-C7-O8 -1°; O6-C7-C9-S10 106°; C7-C9-S10-H21 57°	3.39

## O=S(=O)(OCS)c1ccccc1

conformer	shape	relative energy (kJ/mol)
1	O1-S2-O4-C5 -169°; S2-O4-C5-S6 93°; O4-C5-S6-H15 -74°; O1-S2-C7-C8 143°	0.00
2	O1-S2-O4-C5 -171°; S2-O4-C5-S6 -100°; O4-C5-S6-H15 -74°; O1-S2-C7-C8 146°	0.94
3	O1-S2-O4-C5 -150°; S2-O4-C5-S6 -81°; O4-C5-S6-H15 -71°; O1-S2-C7-C8 -35°	1.01
4	O1-S2-O4-C5 39°; S2-O4-C5-S6 174°; O4-C5-S6-H15 74°; O1-S2-C7-C8 -10°	3.17
5	O1-S2-O4-C5 -71°; S2-O4-C5-S6 -178°; O4-C5-S6-H15 -76°; O1-S2-C7-C8 158°	7.00

## CC(C)(CC=O)c1cccnc1

conformer	shape	relative energy (kJ/mol)
1	C1-C2-C4-C5 -180°; C2-C4-C5-O6 113°; C1-C2-C7-C8 122°	0.00
2	C1-C2-C4-C5 179°; C2-C4-C5-O6 3°; C1-C2-C7-C8 121°	0.33
3	C1-C2-C4-C5 179°; C2-C4-C5-O6 2°; C1-C2-C7-C8 -59°	2.50
4	C1-C2-C4-C5 -60°; C2-C4-C5-O6 -1°; C1-C2-C7-C8 -4°	2.64
5	C1-C2-C4-C5 73°; C2-C4-C5-O6 135°; C1-C2-C7-C8 -169°	3.39

## C(#C[C@@H]1CCC[C@@H]2CCN[C@@H]21)c1ncno1

conformer	shape	relative energy (kJ/mol)
1	C2 on C3 equatorial; C8 on C7 equatorial; N10 on C11 axial	0.00
2	C2 on C3 equatorial; C8 on C7 equatorial; N10 on C11 axial	0.15
3	C2 on C3 equatorial; C8 on C7 equatorial; N10 on C11 axial	10.33
4	differs in other angles	12.41
5	differs in other angles	12.71

## C(#C[C@@H]1CCC[C@@H]2CCN[C@H]21)c1ncno1

conformer	shape	relative energy (kJ/mol)
1	C2 on C3 equatorial; C8 on C7 equatorial; N10 on C11 equatorial	0.00
2	C2 on C3 equatorial; C8 on C7 equatorial; N10 on C11 equatorial	8.57
3	differs in other angles	24.62
4	differs in other angles	30.73